Computed reaction enthalpies from bond strengths (isolated molecules, 298.15 K, bond dissociation enthalpies in kJ/mol, machine-learned potential, ±2 kJ/mol)

C=C(C)C(=N)COC + OO → C=C(C)C(=N)O + COCO: ΔH -289 kJ/mol
  broken: C-C in C=C(C)C(=N)COC 356, O-O in OO 210
  formed: C-O in C=C(C)C(=N)O 446, C-O in COCO 409

C=C(C)C(C)=N + O → CO + C=C(C)C=N: ΔH 77 kJ/mol
  broken: C-C in C=C(C)C(C)=N 372, O-H in O 496
  formed: C-O in CO 384, C-H in C=C(C)C=N 407